Calculated positions (Å) and forces (eV/Å, ±0.009), distorted molecules. Atoms in the order of the SMILES, hydrogens last

Br/C=C\[C@H]1C[C@H]1c1ccco1

Energy above the relaxed shape: 8.763 eV

20
positions, forces
Br 2.834 1.978 2.618 1.662 0.401 2.321
C 2.199 2.151 0.989 -6.646 -5.860 -2.012
C 1.070 1.191 0.606 3.519 6.473 0.387
C 0.189 0.521 1.458 4.259 -3.248 7.635
C -1.248 0.459 1.653 1.462 -1.430 -2.782
C -0.392 -0.753 1.038 -2.303 1.955 -3.582
C -0.477 -0.975 -0.464 -1.671 0.379 -0.787
C -1.381 -0.384 -1.465 20.046 -11.603 -0.579
C -0.665 -1.199 -2.632 -22.467 13.978 -8.578
C 0.319 -1.693 -2.397 17.687 -12.279 4.888
O 0.537 -1.905 -1.065 -2.122 4.167 3.490
H 2.469 2.764 0.212 1.355 1.528 -1.168
H 0.533 1.537 -0.243 0.296 0.086 -1.488
H 0.801 0.203 2.614 -1.675 1.340 -3.280
H -1.753 0.247 2.517 -0.511 -0.229 2.294
H -1.785 0.990 0.958 -1.397 1.066 -1.568
H -0.398 -1.580 1.615 0.482 -2.393 1.757
H -2.164 -0.055 -1.335 -13.849 6.136 1.918
H -1.219 -0.944 -3.711 2.041 -1.151 2.705
H 1.004 -2.441 -2.776 -0.171 0.684 -1.571

COP(=O)(OC)Oc1ccc(OC(C)=O)o1

Energy above the relaxed shape: 0.462 eV

27
positions, forces
C -4.388 -0.312 -1.286 0.614 -1.166 1.883
O -3.302 -1.294 -1.235 0.212 0.412 -0.383
P -1.820 -0.820 -1.553 -1.639 0.679 1.266
O -1.712 0.115 -2.661 0.385 -0.172 -0.195
O -1.053 -2.166 -1.581 0.386 0.041 -0.172
C -0.809 -2.780 -2.860 1.743 -0.861 1.072
O -1.418 -0.191 -0.111 -0.487 -0.688 -0.637
C -0.221 0.406 0.068 -2.802 -1.659 -0.229
C 0.511 1.145 -0.693 2.331 2.267 -3.271
C 1.690 1.460 0.090 0.708 1.344 -0.934
C 1.440 0.902 1.270 0.729 -0.569 1.635
O 2.039 0.803 2.513 -0.652 -0.209 -1.056
C 3.229 1.417 2.696 -0.066 0.142 1.157
C 3.674 1.193 4.117 0.414 0.125 0.471
O 3.786 2.075 1.877 0.392 0.277 -0.655
O 0.288 0.205 1.248 0.353 -0.502 2.535
H -5.311 -0.895 -1.218 0.273 0.253 -0.153
H -4.267 0.312 -0.395 -0.279 -0.006 -0.220
H -4.319 0.276 -2.151 0.025 0.631 -1.253
H -0.468 -2.059 -3.565 0.028 0.637 -0.549
H -1.684 -3.281 -3.181 -0.750 -0.477 -0.370
H 0.032 -3.496 -2.681 -0.927 0.491 -0.190
H 0.319 1.424 -1.736 0.042 -0.164 0.757
H 2.540 2.099 -0.172 -0.660 -0.542 0.156
H 2.929 1.635 4.815 0.439 -0.363 -0.505
H 3.715 0.100 4.298 0.094 0.697 0.063
H 4.662 1.689 4.288 -0.907 -0.618 -0.224

CCC(O)(O)B(O)O

Energy above the relaxed shape: 1.777 eV

17
positions, forces
C 1.859 -0.192 0.479 0.029 0.025 -0.015
C 0.543 -0.916 0.713 0.094 0.006 -0.334
C -0.667 -0.088 0.320 -0.385 -0.335 2.699
O -1.792 -0.907 0.603 0.200 0.181 -0.173
O -0.749 1.112 1.085 -0.059 0.315 1.172
B -0.688 0.578 -1.014 2.032 -9.430 -6.481
O -0.428 -0.530 -2.178 -0.517 2.059 3.046
O -0.863 1.693 -1.527 -0.909 5.342 -0.212
H 2.005 0.025 -0.579 -0.031 -0.038 0.000
H 2.698 -0.803 0.808 -0.021 0.010 0.004
H 1.892 0.750 1.024 0.018 -0.002 0.031
H 0.506 -1.841 0.139 -0.012 0.043 -0.023
H 0.427 -1.186 1.767 -0.084 0.073 -0.032
H -2.583 -0.445 0.317 -0.067 -0.055 -0.026
H -0.795 0.861 2.012 0.007 0.147 0.130
H -0.449 -0.139 -3.055 -0.056 0.233 0.222
H -0.958 2.214 -0.724 -0.239 1.426 -0.009

CO[C@](O)(CB(O)O)c1ccc(F)cc1

Energy above the relaxed shape: 0.366 eV

27
positions, forces
C 1.169 -2.079 0.640 -0.126 0.780 1.349
O 1.478 -0.750 0.165 -0.196 -0.745 0.295
C 0.411 -0.116 -0.539 -0.345 -0.131 0.269
O 0.036 -0.866 -1.659 0.410 -0.221 -0.504
C 0.942 1.240 -0.936 1.246 -0.146 -0.858
B 2.297 1.196 -1.830 -0.758 -0.530 0.320
O 2.550 2.207 -2.705 -0.513 -0.091 0.506
O 3.130 0.114 -1.755 0.594 1.229 -1.244
C -0.848 -0.010 0.321 1.785 0.334 0.978
C -2.077 -0.368 -0.164 -0.655 0.794 0.716
C -3.183 -0.147 0.654 -2.324 -0.739 -0.418
C -3.068 0.343 1.942 -1.410 -0.821 -0.630
F -4.171 0.456 2.741 0.805 0.040 -0.697
C -1.842 0.621 2.423 2.053 1.497 2.911
C -0.705 0.478 1.648 -0.229 -0.255 -1.278
H 2.068 -2.468 1.128 -0.049 0.133 -0.456
H 0.404 -2.025 1.449 0.306 -0.019 -0.719
H 0.829 -2.714 -0.156 -0.081 -0.258 -0.341
H 0.773 -0.859 -2.289 -0.251 0.008 0.250
H 1.202 1.806 -0.058 -0.146 0.345 0.525
H 0.176 1.756 -1.483 -0.400 0.399 -0.121
H 3.391 2.095 -3.128 0.578 -0.065 -0.343
H 2.916 -0.433 -1.020 -0.503 -0.748 0.990
H -2.187 -0.691 -1.172 -0.114 -0.337 -0.380
H -4.215 -0.423 0.312 1.135 0.339 0.237
H -1.702 1.028 3.466 -0.421 -0.566 -1.219
H 0.275 0.771 2.032 -0.391 -0.224 -0.140